Calculated conformers (isolated molecules, atoms numbered as in the SMILES, hydrogens last, ±0.1 kcal/mol)

CN(C)c1cccc(C=O)n1:

| conformer | shape | relative energy (kcal/mol) |
| --- | --- | --- |
| 1 | C1-N2-C4-C5 15°; C7-C8-C9-O10 0° | 0.00 |
| 2 | C1-N2-C4-C5 -167°; C7-C8-C9-O10 179° | 3.01 |

CN(C)c1cccc(S)n1:

| conformer | shape | relative energy (kcal/mol) |
| --- | --- | --- |
| 1 | C1-N2-C4-C5 165°; C7-C8-S9-H20 -180° | 0.00 |
| 2 | C1-N2-C4-C5 -15°; C7-C8-S9-H20 1° | 0.57 |

COC(=O)c1cccc(C(=O)OC)n1:

| conformer | shape | relative energy (kcal/mol) |
| --- | --- | --- |
| 1 | C1-O2-C3-O4 0°; O2-C3-C5-C6 -180°; C8-C9-C10-O11 0°; C9-C10-O12-C13 180° | 0.00 |
| 2 | C1-O2-C3-O4 0°; O2-C3-C5-C6 0°; C8-C9-C10-O11 0°; C9-C10-O12-C13 -180° | 1.42 |
| 3 | C1-O2-C3-O4 0°; O2-C3-C5-C6 0°; C8-C9-C10-O11 -179°; C9-C10-O12-C13 -180° | 3.22 |

COC(=O)c1cccc(C(C)C)n1:

| conformer | shape | relative energy (kcal/mol) |
| --- | --- | --- |
| 1 | C1-O2-C3-O4 0°; O2-C3-C5-C6 180°; C8-C9-C10-C11 -119° | 0.00 |
| 2 | C1-O2-C3-O4 0°; O2-C3-C5-C6 180°; C8-C9-C10-C11 61° | 0.96 |
| 3 | C1-O2-C3-O4 0°; O2-C3-C5-C6 0°; C8-C9-C10-C11 -119° | 1.14 |
| 4 | C1-O2-C3-O4 0°; O2-C3-C5-C6 -1°; C8-C9-C10-C11 62° | 2.16 |

COC(=O)c1cccc(C(F)(F)F)n1:

| conformer | shape | relative energy (kcal/mol) |
| --- | --- | --- |
| 1 | C1-O2-C3-O4 0°; O2-C3-C5-C6 177°; C8-C9-C10-F11 120° | 0.00 |
| 2 | C1-O2-C3-O4 0°; O2-C3-C5-C6 -3°; C8-C9-C10-F11 -121° | 1.57 |
| 3 | C1-O2-C3-O4 -166°; O2-C3-C5-C6 -150°; C8-C9-C10-F11 122° | 7.41 |

COC(=O)c1cccc(Cc2ccccc2)n1:

| conformer | shape | relative energy (kcal/mol) |
| --- | --- | --- |
| 1 | C1-O2-C3-O4 0°; O2-C3-C5-C6 -180°; C8-C9-C10-C11 94°; C9-C10-C11-C12 70° | 0.00 |
| 2 | C1-O2-C3-O4 0°; O2-C3-C5-C6 -180°; C8-C9-C10-C11 84°; C9-C10-C11-C12 -113° | 0.02 |
| 3 | C1-O2-C3-O4 1°; O2-C3-C5-C6 -178°; C8-C9-C10-C11 69°; C9-C10-C11-C12 -114° | 0.19 |
| 4 | C1-O2-C3-O4 0°; O2-C3-C5-C6 179°; C8-C9-C10-C11 58°; C9-C10-C11-C12 65° | 0.27 |
| 5 | C1-O2-C3-O4 0°; O2-C3-C5-C6 174°; C8-C9-C10-C11 -45°; C9-C10-C11-C12 119° | 0.32 |